# Computed conformers (isolated molecules, atoms numbered as in the SMILES, hydrogens last, ±0.004 eV)

## OB(O)[C@@H]1CCC[C@]2(F)CCCCC[C@@H]2NC1

conformer,shape,relative energy (eV)
1,H18-O1-B2-O3 0°; O1-B2-O3-H19 180°; O1-B2-C4-C5 104°,0.000
2,H18-O1-B2-O3 0°; O1-B2-O3-H19 -179°; O1-B2-C4-C5 40°,0.031
3,H18-O1-B2-O3 0°; O1-B2-O3-H19 -1°; O1-B2-C4-C5 105°,0.124
4,H18-O1-B2-O3 1°; O1-B2-O3-H19 -1°; O1-B2-C4-C5 -32°,0.126
5,H18-O1-B2-O3 0°; O1-B2-O3-H19 1°; O1-B2-C4-C5 -170°,0.142

## OB(O)[C@@H]1CCC[C@]2(F)CCCCC[C@H]2NC1

conformer,shape,relative energy (eV)
1,H18-O1-B2-O3 -179°; O1-B2-O3-H19 -1°; O1-B2-C4-C5 -3°,0.000
2,H18-O1-B2-O3 -180°; O1-B2-O3-H19 -1°; O1-B2-C4-C5 -3°,0.007
3,H18-O1-B2-O3 0°; O1-B2-O3-H19 -1°; O1-B2-C4-C5 112°,0.136
4,H18-O1-B2-O3 -1°; O1-B2-O3-H19 1°; O1-B2-C4-C5 -91°,0.138
5,H18-O1-B2-O3 -1°; O1-B2-O3-H19 1°; O1-B2-C4-C5 165°,0.307

## C=C[C@@H](C)N/C=C/[C@@H]1CO1

conformer,shape,relative energy (eV)
1,C1-C2-C3-C4 116°; C2-C3-N5-C6 66°; C3-N5-C6-C7 14°; C6-C7-C8-C9 -157°,0.000
2,C1-C2-C3-C4 106°; C2-C3-N5-C6 80°; C3-N5-C6-C7 -14°; C6-C7-C8-C9 66°,0.021
3,C1-C2-C3-C4 -117°; C2-C3-N5-C6 71°; C3-N5-C6-C7 7°; C6-C7-C8-C9 74°,0.032
4,C1-C2-C3-C4 1°; C2-C3-N5-C6 163°; C3-N5-C6-C7 -14°; C6-C7-C8-C9 68°,0.039
5,C1-C2-C3-C4 2°; C2-C3-N5-C6 71°; C3-N5-C6-C7 -146°; C6-C7-C8-C9 67°,0.075

## C=C[C@@H](C)N/C=C/[C@H]1CO1

conformer,shape,relative energy (eV)
1,C1-C2-C3-C4 0°; C2-C3-N5-C6 164°; C3-N5-C6-C7 -15°; C6-C7-C8-C9 157°,0.000
2,C1-C2-C3-C4 110°; C2-C3-N5-C6 64°; C3-N5-C6-C7 13°; C6-C7-C8-C9 -69°,0.037
3,C1-C2-C3-C4 117°; C2-C3-N5-C6 157°; C3-N5-C6-C7 12°; C6-C7-C8-C9 -68°,0.051
4,C1-C2-C3-C4 8°; C2-C3-N5-C6 70°; C3-N5-C6-C7 14°; C6-C7-C8-C9 -69°,0.055
5,C1-C2-C3-C4 109°; C2-C3-N5-C6 79°; C3-N5-C6-C7 -12°; C6-C7-C8-C9 32°,0.074

## C=C[C@@H](C)N/C=C\[C@@H]1CO1

conformer,shape,relative energy (eV)
1,C1-C2-C3-C4 118°; C2-C3-N5-C6 65°; C3-N5-C6-C7 155°; C6-C7-C8-C9 52°; hydrogen bond N5-H···O10 2.07 Å,0.000
2,C1-C2-C3-C4 2°; C2-C3-N5-C6 161°; C3-N5-C6-C7 153°; C6-C7-C8-C9 54°; hydrogen bond N5-H···O10 2.07 Å,0.031
3,C1-C2-C3-C4 121°; C2-C3-N5-C6 65°; C3-N5-C6-C7 -156°; C6-C7-C8-C9 82°; hydrogen bond N5-H···O10 2.06 Å,0.038
4,C1-C2-C3-C4 3°; C2-C3-N5-C6 -61°; C3-N5-C6-C7 -152°; C6-C7-C8-C9 85°; hydrogen bond N5-H···O10 2.06 Å,0.073
5,C1-C2-C3-C4 116°; C2-C3-N5-C6 173°; C3-N5-C6-C7 -156°; C6-C7-C8-C9 83°; hydrogen bond N5-H···O10 2.05 Å,0.089

## C=C[C@@H](C)N/C=C\[C@H]1CO1

conformer,shape,relative energy (eV)
1,C1-C2-C3-C4 116°; C2-C3-N5-C6 62°; C3-N5-C6-C7 154°; C6-C7-C8-C9 -88°; hydrogen bond N5-H···O10 2.06 Å,0.000
2,C1-C2-C3-C4 2°; C2-C3-N5-C6 -63°; C3-N5-C6-C7 -153°; C6-C7-C8-C9 -53°; hydrogen bond N5-H···O10 2.06 Å,0.015
3,C1-C2-C3-C4 3°; C2-C3-N5-C6 163°; C3-N5-C6-C7 153°; C6-C7-C8-C9 -77°; hydrogen bond N5-H···O10 2.06 Å,0.026
4,C1-C2-C3-C4 118°; C2-C3-N5-C6 171°; C3-N5-C6-C7 -156°; C6-C7-C8-C9 -50°; hydrogen bond N5-H···O10 2.07 Å,0.029
5,C1-C2-C3-C4 1°; C2-C3-N5-C6 -56°; C3-N5-C6-C7 158°; C6-C7-C8-C9 -85°; hydrogen bond N5-H···O10 2.05 Å,0.085